# Computed reaction thermochemistry (gas phase, 298.15 K, from a machine-learned potential, ±3 kJ/mol)

| reaction | reaction enthalpy (kJ/mol) | ΔG (kJ/mol) |
| --- | --- | --- |
| Oc1cnc(O)nn1 + ClCl = Oc1nnc(O)c(Cl)n1 + Cl | -120.5 | -118.2 |
| Oc1cnc(O)nn1 + O[N+](=O)[O-] = O=[N+]([O-])c1nc(O)nnc1O + O | -92.3 | -85.7 |
| O=[N+]([O-])C1C=CC2=CC=CC21 + C=C = O=[N+]([O-])C1C2C=C3C(C=CC31)CC2 | 44.9 | 104.6 |
| O=[N+]([O-])C1C=CC2=CC=CC21 + 3 [H][H] = NC1C=CC2=CC=CC21 + 2 O | -437.5 | -423.0 |
| O=[N+]([O-])C1C=CC2=CC=CC21 + Br = O=[N+]([O-])C1C=CC2=CC(Br)CC21 | -71.6 | -26.5 |
| O=[N+]([O-])C1C=CC2=CC=CC21 + O = O=[N+]([O-])C1C=CC2=CCC(O)C21 | -44.7 | 3.4 |
| CC(C)(C)c1ccncc1C1CC1 + [H][H] = CCCc1cnccc1C(C)(C)C | -154.5 | -120.7 |
| CC(C)(C)c1ccncc1C1CC1 + O[N+](=O)[O-] = CC(C)(C)c1cc([N+](=O)[O-])ncc1C1CC1 + O | -125.0 | -117.8 |
| CC(C)(C)c1ccncc1C1CC1 + C = CC + CC(C)c1ccncc1C1CC1 | -3.5 | -10.6 |
| CC(C)(C)c1ccncc1C1CC1 + ClCl = CC(C)(C)c1c(Cl)cncc1C1CC1 + Cl | -91.5 | -86.7 |
| C#CC(CCC)CCC(C)=O + [H][H] = C=CC(CCC)CCC(C)=O | -161.1 | -124.7 |
| C#CC(CCC)CCC(C)=O + C#N = C#CC(CCC)CCC(C)(O)C#N | -40.8 | 6.3 |
| C#CC(CCC)CCC(C)=O + ClCl = C#CC(CCCCl)CCC(C)=O + Cl | -118.6 | -114.6 |
| C#CC(CCC)CCC(C)=O + C = C#CC + CCCCCCC(C)=O | 17.3 | 7.8 |
| CC(=O)Nc1ccc(C#N)nc1 + ClCl = CC(=O)Nc1cnc(C#N)c(Cl)c1 + Cl | -110.8 | -108.4 |
| CC(=O)Nc1ccc(C#N)nc1 + C = CC + N#Cc1ccc(NC=O)cn1 | 38.7 | 38.3 |
| CC(=O)Nc1ccc(C#N)nc1 + O = CC(=O)Nc1ccc(C(N)=O)nc1 | -100.1 | -52.7 |
| CC(=O)Nc1ccc(C#N)nc1 + O[N+](=O)[O-] = CC(=O)Nc1ccc(C#N)nc1[N+](=O)[O-] + O | -112.6 | -105.1 |
| Cc1nccc(C=O)n1 + ClCl = Cc1ncc(Cl)c(C=O)n1 + Cl | -99.4 | -98.2 |
| Cc1nccc(C=O)n1 + O[N+](=O)[O-] = Cc1ncc([N+](=O)[O-])c(C=O)n1 + O | -80.1 | -75.1 |
| Cc1nccc(C=O)n1 + ClCl = O=Cc1ccnc(CCl)n1 + Cl | -103.5 | -99.5 |